## Calculated conformers (gas phase, atoms numbered as in the SMILES, hydrogens last, ±0.004 eV)

### CP(C)[C@H]1CCC[C@]2(NO)C[C@](F)(CN)CC[C@@H]2[C@H]1O

conformer	shape	relative energy (eV)
1	C1-P2-C4-C5 -30°; C7-C8-N9-O10 -63°; C8-N9-O10-H35 -108°; C11-C12-C14-N15 -59°; C12-C14-N15-H40 -153°; C7 on C8 equatorial; N9 on C8 axial; F13 on C12 axial; C14 on C12 equatorial; C19 on C18 axial	0.000
2	C1-P2-C4-C5 67°; C7-C8-N9-O10 -68°; C8-N9-O10-H35 125°; C11-C12-C14-N15 176°; C12-C14-N15-H40 -64°; C7 on C8 equatorial; N9 on C8 axial; F13 on C12 axial; C14 on C12 equatorial; C19 on C18 axial	0.005
3	C1-P2-C4-C5 177°; C7-C8-N9-O10 -66°; C8-N9-O10-H35 125°; C11-C12-C14-N15 -67°; C12-C14-N15-H40 -85°; C7 on C8 equatorial; N9 on C8 axial; F13 on C12 axial; C14 on C12 equatorial; C19 on C18 axial	0.008
4	C1-P2-C4-C5 -28°; C7-C8-N9-O10 74°; C8-N9-O10-H35 -125°; C11-C12-C14-N15 56°; C12-C14-N15-H40 -180°; C7 on C8 equatorial; N9 on C8 axial; F13 on C12 axial; C14 on C12 equatorial; C19 on C18 axial	0.012
5	C1-P2-C4-C5 -35°; C7-C8-N9-O10 -63°; C8-N9-O10-H35 -109°; C11-C12-C14-N15 175°; C12-C14-N15-H40 65°; C7 on C8 equatorial; N9 on C8 axial; F13 on C12 axial; C14 on C12 equatorial; C19 on C18 axial	0.053

### CP(C)[C@H]1CCC[C@]2(NO)C[C@](F)(CN)CC[C@@H]2[C@@H]1O

conformer	shape	relative energy (eV)
1	C1-P2-C4-C5 159°; C7-C8-N9-O10 79°; C8-N9-O10-H35 -126°; C11-C12-C14-N15 58°; C12-C14-N15-H40 54°; C7 on C8 equatorial; N9 on C8 axial; F13 on C12 axial; C14 on C12 equatorial; C19 on C18 axial	0.000
2	C1-P2-C4-C5 42°; C7-C8-N9-O10 76°; C8-N9-O10-H35 -128°; C11-C12-C14-N15 176°; C12-C14-N15-H40 -55°	0.015
3	C1-P2-C4-C5 172°; C7-C8-N9-O10 -66°; C8-N9-O10-H35 -107°; C11-C12-C14-N15 58°; C12-C14-N15-H40 -178°; C7 on C8 equatorial; N9 on C8 axial; F13 on C12 axial; C14 on C12 equatorial; C19 on C18 axial	0.042
4	C1-P2-C4-C5 73°; C7-C8-N9-O10 56°; C8-N9-O10-H35 130°; C11-C12-C14-N15 176°; C12-C14-N15-H40 -179°; C7 on C8 equatorial; N9 on C8 axial; F13 on C12 axial; C14 on C12 equatorial; C19 on C18 axial	0.091
5	C1-P2-C4-C5 -173°; C7-C8-N9-O10 56°; C8-N9-O10-H35 131°; C11-C12-C14-N15 173°; C12-C14-N15-H40 -53°; C7 on C8 equatorial; N9 on C8 axial; F13 on C12 axial; C14 on C12 equatorial; C19 on C18 axial	0.096